Deprotonation enthalpies of O=CC(O)C(O)c1cccs1, computed (gas phase, 298.15 K, machine-learned potential, ±2 kJ/mol)

ion formed: atom, deprotonation enthalpy (kJ/mol)
O=CC(O)C([O-])c1cccs1: O, 1453.0
O=CC([O-])C(O)c1cccs1: O, 1455.6
O=C[C-](O)C(O)c1cccs1: C, 1462.3